Reaction thermochemistry, calculated (gas phase, 298.15 K, ±0.7 kcal/mol)

| reaction | type | heat of reaction (kcal/mol) | ΔG (kcal/mol) |
| --- | --- | --- | --- |
| O=CCC#CC[N+](=O)[O-] + O (water) ⇌ O=[N+]([O-])CC#CCC(O)O | hydration of the carbonyl group | -11.3 | 1.0 |
| O=CCC#CC[N+](=O)[O-] + C (methane) ⇌ CC#CC[N+](=O)[O-] + CC=O (acetaldehyde) | exchange of groups with methane | -0.7 | -3.1 |
| O=CCC#CC[N+](=O)[O-] + CN (methylamine) ⇌ CN=CCC#CC[N+](=O)[O-] + O (water) | imine formation with methylamine | -6.0 | -4.4 |
| O=CCC#CC[N+](=O)[O-] + [H][H] (hydrogen) ⇌ O=CCC=CC[N+](=O)[O-] | hydrogenation of the C#C bond to C=C | -44.3 | -34.8 |
| CC(=O)Oc1nc(S(C)(=O)=O)co1 + ClCl (chlorine) ⇌ CC(=O)Oc1nc(S(=O)(=O)CCl)co1 + Cl (hydrogen chloride) | chlorination of a saturated carbon | -22.6 | -21.9 |
| CC(=O)Oc1nc(S(C)(=O)=O)co1 + O (water) ⇌ CC(=O)O (acetic acid) + CS(=O)(=O)c1coc(O)n1 | hydrolysis of the C(=O)-O bond | -6.5 | -7.8 |
| CC(=O)Oc1nc(S(C)(=O)=O)co1 + ClCl (chlorine) ⇌ CC(=O)Oc1nc(S(C)(=O)=O)c(Cl)o1 + Cl (hydrogen chloride) | chlorination of the aromatic ring | -22.9 | -22.3 |
| CC(=O)Oc1nc(S(C)(=O)=O)co1 + ClCl (chlorine) ⇌ CS(=O)(=O)c1coc(OC(=O)CCl)n1 + Cl (hydrogen chloride) | chlorination of a saturated carbon | -21.3 | -20.4 |
| C#CC1COC(C(C)(C)C)C1NN + ClCl (chlorine) ⇌ C#CC1(Cl)COC(C(C)(C)C)C1NN + Cl (hydrogen chloride) | chlorination of a saturated carbon | -28.5 | -27.7 |
| C#CC1COC(C(C)(C)C)C1NN + C (methane) ⇌ C#CC1COC(C(C)C)C1NN + CC (ethane) | exchange of groups with methane | 4.6 | 3.0 |
| C#CC1COC(C(C)(C)C)C1NN + [H][H] (hydrogen) ⇌ C=CC1COC(C(C)(C)C)C1NN | hydrogenation of the C#C bond to C=C | -40.2 | -31.5 |
| C#CC1COC(C(C)(C)C)C1NN + ClCl (chlorine) ⇌ C#CC1COC(C(C)(C)CCl)C1NN + Cl (hydrogen chloride) | chlorination of a saturated carbon | -28.7 | -28.0 |
| C=NCC(N)=O + ClCl (chlorine) ⇌ C=NC(Cl)C(N)=O + Cl (hydrogen chloride) | chlorination of a saturated carbon | -26.1 | -25.5 |
| C=NCC(N)=O + [H][H] (hydrogen) ⇌ CNCC(N)=O | hydrogenation of the C=N bond | -24.0 | -15.2 |
| C=NCC(N)=O + C (methane) ⇌ C=NCC + NC=O (formamide) | exchange of groups with methane | 9.3 | 7.2 |
| C=NCC(N)=O + O (water) ⇌ C=NCC(=O)O + N (ammonia) | hydrolysis of the C(=O)-N bond | 3.9 | 4.3 |
| COP(C)(=O)OCCC(C)=O + C (methane) ⇌ CC(C)=O (acetone) + CCOP(C)(=O)OC | exchange of groups with methane | 4.1 | 0.4 |
| COP(C)(=O)OCCC(C)=O + C#N (hydrogen cyanide) ⇌ COP(C)(=O)OCCC(C)(O)C#N | addition of hydrogen cyanide to the carbonyl group | -9.1 | 2.5 |
| COP(C)(=O)OCCC(C)=O + [H][H] (hydrogen) ⇌ COP(C)(=O)OCCC(C)O | hydrogenation of the C=O bond | -17.0 | -7.9 |
| COP(C)(=O)OCCC(C)=O + O (water) ⇌ CC(=O)CCO + COP(C)(=O)O | hydrolysis of the phosphate | 2.0 | -0.6 |